# Bond lengths and angles (computed, isolated molecules, atoms numbered as in the SMILES, hydrogens last)

## C#CC/C=C\OCC(C)C

| bond | length (Å) |
| --- | --- |
| C1#C2 | 1.205 |
| C2-C3 | 1.465 |
| C3-C4 | 1.502 |
| C4=C5 | 1.332 |
| C5-O6 | 1.360 |
| O6-C7 | 1.424 |
| C7-C8 | 1.520 |
| C8-C9 | 1.522 |
| C8-C10 | 1.523 |
| C1-H11 | 1.061 |
| C3-H12 | 1.092 |
| C3-H13 | 1.089 |
| C4-H14 | 1.080 |
| C5-H15 | 1.085 |
| C7-H16 | 1.095 |
| C7-H17 | 1.090 |
| C8-H18 | 1.094 |
| C9-H19 | 1.088 |
| C9-H20 | 1.092 |
| C9-H21 | 1.089 |
| C10-H22 | 1.090 |
| C10-H23 | 1.092 |
| C10-H24 | 1.089 |

| angle | value (degrees) |
| --- | --- |
| C1-C2-C3 | 179.0 |
| C2-C3-C4 | 112.0 |
| C3-C4-C5 | 123.5 |
| C4-C5-O6 | 122.3 |
| C5-O6-C7 | 113.8 |
| O6-C7-C8 | 112.9 |
| C7-C8-C9 | 111.0 |
| C7-C8-C10 | 109.1 |
| C9-C8-C10 | 111.5 |

## C#CC/C=C\OCC=C

| bond | length (Å) |
| --- | --- |
| C1#C2 | 1.205 |
| C2-C3 | 1.465 |
| C3-C4 | 1.502 |
| C4=C5 | 1.331 |
| C5-O6 | 1.362 |
| O6-C7 | 1.416 |
| C7-C8 | 1.498 |
| C8=C9 | 1.330 |
| C1-H10 | 1.061 |
| C3-H11 | 1.089 |
| C3-H12 | 1.092 |
| C4-H13 | 1.080 |
| C5-H14 | 1.084 |
| C7-H15 | 1.096 |
| C7-H16 | 1.090 |
| C8-H17 | 1.084 |
| C9-H18 | 1.080 |
| C9-H19 | 1.081 |

| angle | value (degrees) |
| --- | --- |
| C1-C2-C3 | 178.5 |
| C2-C3-C4 | 111.7 |
| C3-C4-C5 | 123.6 |
| C4-C5-O6 | 122.1 |
| C5-O6-C7 | 114.4 |
| O6-C7-C8 | 113.5 |
| C7-C8-C9 | 124.7 |

## C#CC/C=C/OCCC(C)=O

| bond | length (Å) |
| --- | --- |
| C1#C2 | 1.205 |
| C2-C3 | 1.461 |
| C3-C4 | 1.507 |
| C4=C5 | 1.334 |
| C5-O6 | 1.356 |
| O6-C7 | 1.418 |
| C7-C8 | 1.509 |
| C8-C9 | 1.511 |
| C9-C10 | 1.506 |
| C9=O11 | 1.212 |
| C1-H12 | 1.061 |
| C3-H13 | 1.092 |
| C3-H14 | 1.092 |
| C4-H15 | 1.081 |
| C5-H16 | 1.080 |
| C7-H17 | 1.092 |
| C7-H18 | 1.092 |
| C8-H19 | 1.092 |
| C8-H20 | 1.092 |
| C10-H21 | 1.090 |
| C10-H22 | 1.085 |
| C10-H23 | 1.090 |

| angle | value (degrees) |
| --- | --- |
| C1-C2-C3 | 179.8 |
| C2-C3-C4 | 114.7 |
| C3-C4-C5 | 123.3 |
| C4-C5-O6 | 127.2 |
| C5-O6-C7 | 115.9 |
| O6-C7-C8 | 107.1 |
| C7-C8-C9 | 112.2 |
| C8-C9-C10 | 116.5 |
| C8-C9-O11 | 121.5 |
| C10-C9-O11 | 122.0 |